Reaction thermochemistry (computed, isolated molecules, 298.15 K, from a machine-learned potential, ±3 kJ/mol)

| reaction | reaction enthalpy (kJ/mol) | ΔG (kJ/mol) | log10 K |
| --- | --- | --- | --- |
| CCOC1(N)CCCN1 + ClCl → CCOC1(N)NCCC1Cl + Cl | -128 | -126 | 22.0 |
| CCOC1(N)CCCN1 + ClCl → NC1(OCCCl)CCCN1 + Cl | -118 | -114 | 20.0 |
| CCOC1(N)CCCN1 + C → CC + COC1(N)CCCN1 | 23 | 20 | -3.5 |